# Enthalpies of isomers (calculated, isolated molecules, 298.15 K)

## C13H25N3O (±3 kJ/mol)

{"isomer": "CN([C@H]1CCCN1)[C@H]1COC[C@H]2CNCC[C@H]21", "relative_enthalpy_kj_per_mol": 147.7}
{"isomer": "C[C@H]([C@H]1CCO[C@@H](CN)C1)[C@@]12NCCC[C@@H]1N2", "relative_enthalpy_kj_per_mol": 137.2}
{"isomer": "C1C[C@H](O[C@H]2CC[C@H]3CNC[C@@H]3CCN2)CN1", "relative_enthalpy_kj_per_mol": 131.9}
{"isomer": "CO[C@H]1C[C@H]2NC[C@@H]3NCC[C@@H]3[C@@]2(C(C)C)N1", "relative_enthalpy_kj_per_mol": 107.3}
{"isomer": "N[C@H]1CCCCO[C@H]1N[C@H]1C[C@@H]2CCN[C@@H]2C1", "relative_enthalpy_kj_per_mol": 93.4}
{"isomer": "CC(=O)NCN(C)[C@]12CCCC[C@H]1[C@H](N)CC2", "relative_enthalpy_kj_per_mol": 0.0}

## C5H11N3O2 (±0.8 kJ/mol)

{"isomer": "N[C@H]1CCC[C@@H]([N+](=O)[O-])N1", "relative_enthalpy_kj_per_mol": 9.2}
{"isomer": "N[C@H]1CCC[C@H]([N+](=O)[O-])N1", "relative_enthalpy_kj_per_mol": 0.0}

## C8H13F4N3OS (±1.1 kJ/mol)

{"isomer": "CN(C)[C@H]1S[C@H](NN)[C@](C=O)(C(F)(F)F)[C@H]1F", "relative_enthalpy_kj_per_mol": 8.4}
{"isomer": "CN(C)[C@H]1S[C@H](NN)[C@](C=O)(C(F)(F)F)[C@@H]1F", "relative_enthalpy_kj_per_mol": 4.1}
{"isomer": "CN(C)[C@H]1S[C@H](NN)[C@@](C=O)(C(F)(F)F)[C@H]1F", "relative_enthalpy_kj_per_mol": 3.1}
{"isomer": "CN(C)[C@H]1S[C@H](NN)[C@@](C=O)(C(F)(F)F)[C@@H]1F", "relative_enthalpy_kj_per_mol": 0.0}

## C9H10ClN (±0.9 kJ/mol)

{"isomer": "C/N=C(\\CCl)c1ccccc1", "relative_enthalpy_kj_per_mol": 0.1}
{"isomer": "C/N=C(/CCl)c1ccccc1", "relative_enthalpy_kj_per_mol": 0.0}